Geometry (calculated, gas phase, Å, at the energy minimum):

**CC(=O)NCC(=O)Nc1cccc(CO)c1, C11H14N2O3**

30
C11H14N2O3
C -2.475 3.400 2.236
C -1.163 3.019 1.607
O -0.929 3.218 0.420
N -0.245 2.461 2.429
C 1.087 2.114 1.968
C 1.147 0.750 1.281
O 1.748 -0.184 1.782
N 0.474 0.727 0.101
C 0.264 -0.361 -0.762
C -0.516 -0.124 -1.896
C -0.756 -1.148 -2.800
C -0.229 -2.415 -2.585
C 0.547 -2.655 -1.453
C 1.107 -4.031 -1.199
O 1.654 -4.633 -2.363
C 0.801 -1.631 -0.543
H -3.282 3.048 1.600
H -2.531 4.487 2.279
H -2.597 3.000 3.240
H -0.502 2.242 3.373
H 1.755 2.071 2.822
H 1.419 2.892 1.281
H 0.012 1.596 -0.145
H -0.925 0.864 -2.063
H -1.359 -0.953 -3.676
H -0.408 -3.216 -3.288
H 1.848 -3.982 -0.396
H 0.314 -4.705 -0.876
H 2.329 -4.044 -2.704
H 1.411 -1.808 0.328

Rotational constants (GHz): 1.145, 0.241, 0.211

**C[C@@H](COC(F)(F)F)c1noc(Br)n1, C6H6BrF3N2O2**

20
C6H6BrF3N2O2
C 2.051 0.577 -0.930
C 0.742 0.778 -0.169
C -0.425 0.370 -1.046
O -1.627 0.656 -0.314
C -2.755 0.220 -0.887
F -2.931 0.722 -2.116
F -2.785 -1.111 -1.013
F -3.774 0.589 -0.135
C 0.740 -0.024 1.087
N 0.751 0.521 2.270
O 0.768 -0.587 3.141
C 0.762 -1.655 2.349
Br 0.776 -3.306 3.167
N 0.747 -1.405 1.084
H 2.187 -0.473 -1.184
H 2.897 0.895 -0.324
H 2.049 1.161 -1.849
H 0.624 1.824 0.112
H -0.420 0.944 -1.972
H -0.377 -0.696 -1.270

Rotational constants (GHz): 0.807, 0.240, 0.208

**COC(=O)[C@@H]1CCc2cccc(OC[C@@H]3NCC[C@@]3(F)C(=O)O)c21, C17H20FNO5**

44
C17H20FNO5
C 2.623 -2.580 1.269
O 2.145 -1.257 1.545
C 2.423 -0.350 0.610
O 3.076 -0.601 -0.381
C 1.887 1.023 0.945
C 2.848 1.741 1.930
C 2.293 1.446 3.333
C 0.823 1.235 3.078
C -0.229 1.223 3.987
C -1.507 0.966 3.510
C -1.744 0.721 2.156
C -0.681 0.733 1.255
O -0.799 0.509 -0.083
C -2.110 0.309 -0.587
C -2.011 0.249 -2.091
N -3.317 0.033 -2.700
C -3.006 -0.314 -4.093
C -1.613 -0.995 -4.098
C -1.136 -0.883 -2.650
F -1.472 -2.054 -1.979
C 0.345 -0.598 -2.522
O 0.821 0.425 -2.946
O 1.028 -1.566 -1.921
C 0.603 0.994 1.730
H 2.344 -3.172 2.132
H 3.701 -2.574 1.134
H 2.145 -2.964 0.371
H 1.806 1.550 -0.003
H 2.786 2.810 1.732
H 3.885 1.435 1.799
H 2.491 2.253 4.036
H 2.728 0.532 3.744
H -0.061 1.412 5.038
H -2.345 0.956 4.193
H -2.752 0.525 1.823
H -2.526 -0.622 -0.192
H -2.760 1.139 -0.306
H -1.594 1.186 -2.467
H -3.733 -0.779 -2.255
H -2.972 0.605 -4.678
H -3.789 -0.945 -4.504
H -1.651 -2.046 -4.373
H -0.919 -0.483 -4.760
H 1.929 -1.230 -1.761

Rotational constants (GHz): 0.403, 0.181, 0.146

**CC(=O)N[C@@H]1C[C@@H](N)[C@@H](CN)[C@@H]1C#N, C9H16N4O**

30
C9H16N4O
C 3.520 0.248 -2.664
C 2.653 0.708 -1.522
O 2.474 1.883 -1.263
N 2.061 -0.286 -0.791
C 1.027 0.050 0.153
C 0.661 -1.115 1.064
C -0.725 -0.761 1.585
N -0.625 0.331 2.550
C -1.436 -0.263 0.318
C -2.662 0.597 0.560
N -3.591 -0.084 1.462
C -0.340 0.492 -0.477
C -0.408 0.185 -1.901
N -0.443 -0.114 -3.019
H 2.949 0.359 -3.584
H 4.394 0.890 -2.723
H 3.830 -0.791 -2.565
H 2.055 -1.210 -1.188
H 1.386 0.889 0.740
H 1.395 -1.268 1.855
H 0.596 -2.039 0.480
H -1.238 -1.638 1.987
H -0.024 0.056 3.317
H -1.543 0.498 2.945
H -1.731 -1.148 -0.255
H -3.102 0.865 -0.407
H -2.346 1.524 1.040
H -3.941 -0.929 1.029
H -4.398 0.500 1.636
H -0.450 1.570 -0.361

Rotational constants (GHz): 1.300, 0.425, 0.368

**COc1ccc([C@@H]2CO2)[nH]1, C7H9NO2**

19
C7H9NO2
C 1.378 -2.152 2.300
O 1.595 -1.227 1.249
C 0.465 -0.644 0.805
C -0.856 -0.755 1.160
C -1.567 0.174 0.333
C -0.657 0.792 -0.482
C -0.817 1.778 -1.556
C -0.167 1.618 -2.860
O 0.363 2.526 -1.887
N 0.587 0.270 -0.197
H 2.352 -2.547 2.567
H 0.929 -1.656 3.161
H 0.726 -2.963 1.969
H -1.269 -1.406 1.908
H -2.629 0.345 0.331
H -1.726 2.366 -1.513
H -0.594 2.087 -3.736
H 0.435 0.734 -3.033
H 1.455 0.660 -0.520

Rotational constants (GHz): 3.698, 0.752, 0.655